**Bonds broken and formed, computed (isolated molecules, 298.15 K, bond dissociation enthalpies in kcal/mol, from a machine-learned potential, ±0.4 kcal/mol)**

FCC=CCCl + hydrogen sulfide, S -> FCC=CC(S)Cl + hydrogen, [H][H]; broken C-H in FCC=CCCl 83.6, S-H in hydrogen sulfide, S 90.9; formed C-S in FCC=CC(S)Cl 56.7, H-H in hydrogen, [H][H] 104.1; ΔH 174.5 - 160.8 = 13.7 kcal/mol

N#CC=CC1CC1 + hydrogen, [H][H] -> acrylonitrile, C=CC#N + cyclopropane, C1CC1; broken C-C in N#CC=CC1CC1 113.7, H-H in hydrogen, [H][H] 104.1; formed C-H in acrylonitrile, C=CC#N 113.4, C-H in cyclopropane, C1CC1 108.7; ΔH 217.8 - 222.1 = -4.3 kcal/mol